Conformers of C=CC[C@H]1C(=O)NC(=O)[C@H]1C#N (computed, isolated molecules, atoms numbered as in the SMILES, hydrogens last, ±0.004 eV)

| conformer | shape | relative energy (eV) |
| --- | --- | --- |
| 1 | C1-C2-C3-C4 103°; C2-C3-C4-C5 -57° | 0.000 |
| 2 | C1-C2-C3-C4 114°; C2-C3-C4-C5 169° | 0.004 |
| 3 | C1-C2-C3-C4 -112°; C2-C3-C4-C5 173° | 0.034 |
| 4 | C1-C2-C3-C4 -6°; C2-C3-C4-C5 169° | 0.038 |
| 5 | C1-C2-C3-C4 -126°; C2-C3-C4-C5 63° | 0.082 |